Computed enthalpies of homolysis of COP(=O)(OC)OCCCOC(C)=O (gas phase, 298.15 K, machine-learned potential, ±0.6 kcal/mol):

{"bond": "C-O", "radicals_formed": "methyl radical ([CH3]) + COP([O])(=O)OCCCOC(C)=O", "enthalpy_of_homolysis_kcal_per_mol": 92.2}
{"bond": "O-P", "radicals_formed": "methoxy radical (C[O]) + CO[P](=O)OCCCOC(C)=O", "enthalpy_of_homolysis_kcal_per_mol": 112.3}
{"bond": "O-P", "radicals_formed": "CO[P](=O)OC + CC(=O)OCCC[O]", "enthalpy_of_homolysis_kcal_per_mol": 115.5}
{"bond": "C-O", "radicals_formed": "COP([O])(=O)OC + [CH2]CCOC(C)=O", "enthalpy_of_homolysis_kcal_per_mol": 95.2}
{"bond": "C-C", "radicals_formed": "[CH2]OP(=O)(OC)OC + [CH2]COC(C)=O", "enthalpy_of_homolysis_kcal_per_mol": 94.1}
{"bond": "C-C", "radicals_formed": "[CH2]COP(=O)(OC)OC + [CH2]OC(C)=O", "enthalpy_of_homolysis_kcal_per_mol": 93.6}
{"bond": "C-O", "radicals_formed": "[CH2]CCOP(=O)(OC)OC + CC([O])=O", "enthalpy_of_homolysis_kcal_per_mol": 91.8}
{"bond": "C-O", "radicals_formed": "COP(=O)(OC)OCCC[O] + acetyl radical (C[C]=O)", "enthalpy_of_homolysis_kcal_per_mol": 102.0}
{"bond": "C-C", "radicals_formed": "COP(=O)(OC)OCCCO[C]=O + methyl radical ([CH3])", "enthalpy_of_homolysis_kcal_per_mol": 96.5}
{"bond": "C-H", "radicals_formed": "[CH2]OP(=O)(OC)OCCCOC(C)=O + hydrogen atom ([H])", "enthalpy_of_homolysis_kcal_per_mol": 101.8}
{"bond": "C-H", "radicals_formed": "COP(=O)(OC)O[CH]CCOC(C)=O + hydrogen atom ([H])", "enthalpy_of_homolysis_kcal_per_mol": 98.9}
{"bond": "C-H", "radicals_formed": "COP(=O)(OC)OC[CH]COC(C)=O + hydrogen atom ([H])", "enthalpy_of_homolysis_kcal_per_mol": 101.2}
{"bond": "C-H", "radicals_formed": "COP(=O)(OC)OCC[CH]OC(C)=O + hydrogen atom ([H])", "enthalpy_of_homolysis_kcal_per_mol": 97.8}
{"bond": "C-H", "radicals_formed": "[CH2]C(=O)OCCCOP(=O)(OC)OC + hydrogen atom ([H])", "enthalpy_of_homolysis_kcal_per_mol": 99.7}